Reaction enthalpies from bond strengths (computed, gas phase, 298.15 K, bond dissociation enthalpies in kJ/mol, machine-learned potential, ±2 kJ/mol):

C=CCOC(=O)C(O)C(N)=O + CCl (chloromethane) → CO (methanol) + C=CCOC(=O)C(Cl)C(N)=O; broken O-C in C=CCOC(=O)C(O)C(N)=O 367, C-Cl in CCl (chloromethane) 350; formed O-C in CO (methanol) 384, C-Cl in C=CCOC(=O)C(Cl)C(N)=O 292; ΔH 717 - 676 = 41 kJ/mol